**Heats of reaction, calculated (gas phase, 298.15 K, ±0.03 eV)**

| reaction | reaction enthalpy (eV) |
| --- | --- |
| C1CC2CNNC2CN1 + ClCl → ClC12CNCCC1CNN2 + Cl | -1.666 |
| C1CC2CNNC2CN1 + ClCl → ClC1NNC2CNCCC12 + Cl | -1.436 |